**Reaction energies (calculated, gas phase, 298.15 K, machine-learned potential, ±0.7 kcal/mol)**

reaction	type	ΔH (kcal/mol)	ΔG (kcal/mol)	log10 K
COC1CCCC(OO)C1 + chlorine (ClCl) ⇌ COC1CC(OO)CCC1Cl + hydrogen chloride (Cl)	chlorination of a saturated carbon	-29.4	-30.2	22.1
COC1CCCC(OO)C1 ⇌ COC1CCCC(=O)C1 + water (O)	loss of water from the hydroperoxide	-60.4	-72.4	53.0
N#Cc1nc2ccc(C=O)cc2[nH]1 + hydrogen peroxide (OO) ⇌ N#Cc1nc2ccc(C(=O)O)cc2[nH]1 + water (O)	oxidation of the C(=O)-H group with hydrogen peroxide	-87.1	-85.7	62.8
N#Cc1nc2ccc(C=O)cc2[nH]1 + chlorine (ClCl) ⇌ N#Cc1nc2c(Cl)cc(C=O)cc2[nH]1 + hydrogen chloride (Cl)	chlorination of the aromatic ring	-26.9	-26.5	19.4
Clc1ccc(C2CN=NN2)cc1 + nitric acid (O[N+](=O)[O-]) ⇌ O=[N+]([O-])c1cc(C2CN=NN2)ccc1Cl + water (O)	nitration of the aromatic ring with nitric acid	-22.4	-21.1	15.5
Clc1ccc(C2CN=NN2)cc1 + nitric acid (O[N+](=O)[O-]) ⇌ O=[N+]([O-])c1cc(Cl)ccc1C1CN=NN1 + water (O)	nitration of the aromatic ring with nitric acid	-26.1	-24.5	18.0
CC1CCC1CCO ⇌ CC1CCC1CC=O + hydrogen ([H][H])	loss of hydrogen from the alcohol	16.3	7.4	-5.4
CC1CCC1CCO ⇌ C=CC1CCC1C + water (O)	loss of water	7.8	-3.5	2.6
C#Cc1c[nH]c(Cl)n1 + chlorine (ClCl) ⇌ C#Cc1nc(Cl)[nH]c1Cl + hydrogen chloride (Cl)	chlorination of the aromatic ring	-25.2	-24.9	18.3
C#Cc1c[nH]c(Cl)n1 + methane (C) ⇌ acetylene (C#C) + Cc1c[nH]c(Cl)n1	exchange of groups with methane	5.4	5.1	-3.8
Fc1ccc(C(=S)Cc2ccco2)cc1 + methane (C) ⇌ Cc1ccc(F)cc1 + S=CCc1ccco1	exchange of groups with methane	9.5	5.6	-4.1
Fc1ccc(C(=S)Cc2ccco2)cc1 + nitric acid (O[N+](=O)[O-]) ⇌ O=[N+]([O-])c1coc(CC(=S)c2ccc(F)cc2)c1 + water (O)	nitration of the aromatic ring with nitric acid	-26.8	-25.0	18.3
N#CCC=NCC=O + methane (C) ⇌ acetonitrile (CC#N) + CC=NCC=O	exchange of groups with methane	-1.7	-2.9	2.1
N#CCC=NCC=O + methylamine (CN) ⇌ CN=CCN=CCC#N + water (O)	imine formation with methylamine	-6.1	-4.4	3.2
C#Cc1cccnc1P(=O)(OC)OC + methane (C) ⇌ acetylene (C#C) + COP(=O)(OC)c1ncccc1C	exchange of groups with methane	5.0	4.9	-3.6
C#Cc1cccnc1P(=O)(OC)OC + hydrogen ([H][H]) ⇌ C=Cc1cccnc1P(=O)(OC)OC	hydrogenation of the C#C bond to C=C	-42.5	-33.4	24.5